Electron affinities of radicals, calculated (gas phase, 298.15 K, ±0.5 kcal/mol)

radical: anion; electron affinity (kcal/mol)
CS(=O)C[SiH2]C[NH]: CS(=O)C[SiH2]C[NH-]; 29.2
N[C](Br)C(=O)NCC=O: N[C-](Br)C(=O)NCC=O; 37.3
[CH2]S(=O)C[SiH2]CN: [CH2-]S(=O)C[SiH2]CN; 45.3
[O]NC(=O)Cc1ccncc1: O=C(Cc1ccncc1)N[O-]; 47.9
CCCC(CN)C[O]: CCCC(CN)C[O-]; 48.0
NC(Br)C(=O)N[CH]C=O: NC(Br)C(=O)N[CH-]C=O; 51.0
CS(=O)[CH][SiH2]CN: CS(=O)[CH-][SiH2]CN; 53.6
Oc1ccc2ccc([S])cc2n1: Oc1ccc2ccc([S-])cc2n1; 61.5
O=C([CH]c1ccncc1)NO: O=C([CH-]c1ccncc1)NO; 63.5
O=C(Cc1ccncc1)[N]O: O=C(Cc1ccncc1)[N-]O; 64.4
[C]#CC1CC1OC: [C-]#CC1CC1OC; 66.4
[O]c1ccc2ccc(S)cc2n1: [O-]c1ccc2ccc(S)cc2n1; 71.7
NC(Br)C(=O)[N]CC=O: NC(Br)C(=O)[N-]CC=O; 84.2
NC1(S(=O)(=O)c2ccn(C(F)(F)[N]C(=O)c3nc[nH]n3)n2)CNC1: NC1(S(=O)(=O)c2ccn(C(F)(F)[N-]C(=O)c3nc[nH]n3)n2)CNC1; 105.5
NC1(S(=O)(=O)c2ccn(C(F)(F)NC(=O)C3=N[N]C=N3)n2)CNC1: NC1(S(=O)(=O)c2ccn(C(F)(F)NC(=O)c3nc[n-]n3)n2)CNC1; 109.4